Distorted molecules: computed forces (eV/Å, ±0.009) and positions (Å); atoms in the order of the SMILES, hydrogens last

C=C/C=C/N[C@H](C=C)[C@H]1CO1

Energy above the relaxed shape: 1.845 eV

atom Fx Fy Fz x y z
C1 1.459 -6.367 1.071 -1.720 3.717 -1.291
C2 3.552 4.575 6.642 -1.656 2.323 -1.636
C3 -2.651 -2.427 -4.000 -0.831 1.421 -0.750
C4 -1.778 5.909 -1.895 -0.783 0.063 -1.062
N5 3.967 -4.466 4.164 -0.277 -0.898 -0.403
C6 -1.797 -2.067 -0.877 0.483 -0.663 0.891
C7 -0.321 0.318 -3.563 1.836 -0.102 0.767
C8 -0.938 -0.787 2.175 2.397 0.229 -0.424
C9 3.126 2.902 -0.184 0.537 -2.028 1.671
C10 -2.754 -4.325 0.937 -0.450 -2.991 1.579
O11 -0.820 0.857 0.118 0.804 -3.205 0.865
H12 -1.867 2.679 -2.104 -2.235 4.297 -1.913
H13 -0.039 0.151 -0.351 -1.340 4.032 -0.324
H14 -1.627 -1.516 -3.732 -1.994 1.981 -2.498
H15 1.061 1.404 2.342 -0.463 1.697 0.153
H16 -0.527 -0.181 -1.163 -1.226 -0.245 -1.966
H17 -0.448 0.561 0.555 0.103 -1.701 -0.925
H18 -0.173 0.091 0.195 -0.138 0.012 1.474
H19 1.223 0.430 1.709 2.286 0.112 1.669
H20 1.533 0.706 -0.006 3.350 0.642 -0.433
H21 -0.664 -0.211 -0.628 1.949 0.074 -1.367
H22 -0.851 -0.242 -0.378 1.242 -1.941 2.526
H23 0.305 1.867 -1.375 -0.601 -3.809 2.404
H24 1.026 0.136 0.348 -1.372 -2.864 0.966

Bond to hydrogen, length, relaxed length, force on H away from its neighbour:
C1–H12 0.994 1.079 3.846
C1–H13 1.086 1.083 -0.282
C2–H14 0.987 1.086 4.342
C3–H15 1.013 1.082 2.854
C4–H16 1.053 1.084 1.273
N5–H17 1.030 1.005 -0.884
C6–H18 1.087 1.096 0.260
C7–H19 1.030 1.086 2.119
C8–H20 1.039 1.078 1.687
C8–H21 1.055 1.081 0.874
C9–H22 1.112 1.084 -0.849
C10–H23 1.172 1.083 -2.311
C10–H24 1.114 1.082 -1.025

[O-]/[O+]=C\CCl

Energy above the relaxed shape: 2.395 eV

atom Fx Fy Fz x y z
O1 0.598 -1.629 -2.787 -0.379 -1.365 -1.447
O2 -1.511 -4.017 -2.762 -1.118 -1.349 -0.242
C3 0.427 9.762 10.056 -0.629 -0.406 0.209
C4 -0.489 -3.860 -0.447 0.579 0.596 -0.075
Cl5 -0.766 -0.238 0.092 1.041 1.796 1.113
H6 1.541 -1.435 -3.104 -1.226 0.013 1.373
H7 0.475 0.250 -0.375 0.348 1.002 -1.043
H8 -0.273 1.169 -0.674 1.367 -0.210 -0.079

Bond to hydrogen, length, relaxed length, force on H away from its neighbour:
C3–H6 1.374 1.079 -3.738
C4–H7 1.075 1.090 0.330
C4–H8 1.127 1.089 -1.024

O[C@H]1CC[C@@H]1S

Energy above the relaxed shape: 0.069 eV

atom Fx Fy Fz x y z
O1 0.542 0.163 0.486 -1.926 -0.901 -0.447
C2 -0.365 -0.714 -0.269 -0.862 -0.011 -0.137
C3 0.629 1.421 -0.712 -0.370 -0.106 1.308
C4 0.354 0.134 -0.164 1.061 0.178 0.764
C5 -0.437 0.388 0.480 0.579 -0.341 -0.621
S6 -0.052 -0.571 0.338 1.196 0.291 -2.202
H7 -0.084 0.090 -0.430 -2.164 -0.784 -1.361
H8 0.081 0.191 0.035 -1.135 1.006 -0.412
H9 -0.197 -1.022 0.339 -0.442 -1.091 1.682
H10 -0.144 -0.051 0.113 -0.763 0.620 2.010
H11 -0.196 0.181 -0.150 1.897 -0.357 1.227
H12 -0.128 -0.351 0.114 1.293 1.252 0.716
H13 0.046 -0.360 -0.235 0.684 -1.415 -0.630
H14 -0.050 0.500 0.053 1.008 1.561 -1.893

Bond to hydrogen, length, relaxed length, force on H away from its neighbour:
O1–H7 0.952 0.960 0.445
C2–H8 1.088 1.094 0.149
C3–H9 1.056 1.089 1.087
C3–H10 1.084 1.087 0.091
C4–H11 1.095 1.085 -0.301
C4–H12 1.100 1.089 -0.375
C5–H13 1.079 1.090 0.365
S6–H14 1.321 1.339 0.500

NC(=O)C/C=C/[C@H]1CO1

Energy above the relaxed shape: 0.227 eV

atom Fx Fy Fz x y z
N1 -0.604 0.260 1.842 -1.222 0.530 2.203
C2 -1.765 0.527 0.583 -0.063 -0.033 2.697
O3 0.050 0.117 -0.573 0.113 -0.211 3.892
C4 0.974 0.350 -1.094 0.944 -0.372 1.666
C5 0.030 0.064 0.611 0.432 -0.746 0.293
C6 -0.368 0.019 1.044 0.601 -0.002 -0.809
C7 0.071 -1.901 -0.940 -0.020 -0.368 -2.067
C8 0.391 0.705 -1.026 -0.387 0.617 -3.048
O9 -0.682 0.312 0.531 0.830 -0.143 -3.241
H10 -0.016 0.062 -0.062 -1.396 0.605 1.221
H11 1.249 -0.586 -1.336 -1.943 0.839 2.903
H12 -0.077 -0.328 0.214 1.580 0.522 1.541
H13 0.334 -0.257 -0.118 1.536 -1.151 2.120
H14 0.074 0.068 -0.243 -0.139 -1.671 0.256
H15 0.019 -0.286 -0.068 1.119 0.958 -0.764
H16 0.537 1.172 0.408 -0.536 -1.368 -2.142
H17 -0.135 -0.435 -0.050 -0.221 1.682 -2.840
H18 -0.080 0.139 0.276 -1.136 0.381 -3.799

Bond to hydrogen, length, relaxed length, force on H away from its neighbour:
N1–H10 1.000 1.001 0.068
N1–H11 1.051 1.004 -1.918
C4–H12 1.104 1.092 -0.334
C4–H13 1.079 1.087 0.319
C5–H14 1.088 1.086 -0.088
C6–H15 1.092 1.085 -0.245
C7–H16 1.128 1.085 -1.312
C8–H17 1.098 1.084 -0.452
C8–H18 1.087 1.082 -0.166

C=C(C)/C=C/C=C\C=C/Br

Energy above the relaxed shape: 2.400 eV

atom Fx Fy Fz x y z
C1 0.022 0.020 -0.007 -3.645 -0.746 0.643
C2 0.001 0.014 -0.008 -2.310 -0.845 0.537
C3 0.022 -0.007 -0.003 -1.583 -2.106 0.899
C4 -0.039 0.044 -0.013 -1.542 0.296 0.059
C5 0.105 -0.030 0.006 -0.202 0.325 -0.096
C6 0.003 -0.616 0.210 0.492 1.497 -0.573
C7 -2.217 4.882 -1.453 1.826 1.626 -0.757
C8 -5.340 -10.084 4.044 2.907 0.883 -0.613
C9 6.132 0.967 -0.978 4.128 0.703 -0.677
Br10 1.377 0.957 -0.474 4.984 2.257 -1.307
H11 -0.005 -0.013 0.004 -4.245 -1.573 0.994
H12 -0.011 0.005 0.000 -4.157 0.169 0.378
H13 -0.005 0.000 0.004 -2.281 -2.869 1.234
H14 0.000 -0.002 -0.001 -0.862 -1.924 1.697
H15 0.001 0.000 0.000 -1.030 -2.496 0.044
H16 -0.022 0.013 -0.002 -2.111 1.187 -0.188
H17 0.045 0.026 -0.013 0.375 -0.558 0.147
H18 0.113 0.006 -0.013 -0.132 2.353 -0.803
H19 -0.791 0.913 -0.235 2.204 2.572 -1.121
H20 1.079 2.992 -1.146 2.466 -0.365 -0.135
H21 -0.471 -0.085 0.080 4.818 -0.099 -0.472

Bond to hydrogen, length, relaxed length, force on H away from its neighbour:
C1–H11 1.080 1.080 0.014
C1–H12 1.081 1.081 0.009
C3–H13 1.087 1.087 0.004
C3–H14 1.091 1.091 -0.001
C3–H15 1.090 1.090 0.001
C4–H16 1.086 1.086 0.023
C5–H17 1.082 1.082 0.000
C6–H18 1.084 1.084 -0.058
C7–H19 1.082 1.082 0.601
C8–H20 1.407 1.083 -3.381
C9–H21 1.078 1.078 -0.223

CC(=O)CCSC[S@](C)=O

Energy above the relaxed shape: 4.513 eV

atom Fx Fy Fz x y z
C1 2.538 2.820 -1.547 0.302 -0.237 3.598
C2 3.426 23.259 -3.838 0.389 -1.148 2.457
O3 -3.673 -25.304 1.140 0.244 -2.172 2.383
C4 0.807 7.967 4.212 0.620 -0.506 1.031
C5 -1.511 -6.688 -6.360 0.721 -1.367 0.005
S6 -1.738 -0.119 0.945 0.978 -0.726 -1.765
C7 3.163 2.451 -0.822 -0.844 -0.515 -2.242
S8 -0.178 0.470 3.283 -1.533 1.175 -1.938
C9 1.786 -0.751 -2.316 -0.282 2.230 -2.621
O10 -0.476 -0.680 -2.163 -1.414 1.488 -0.425
H11 -1.315 -1.415 -0.076 1.192 0.491 3.681
H12 -1.216 0.682 0.040 -0.561 0.352 3.488
H13 -0.284 -1.852 3.975 0.245 -0.935 4.306
H14 -2.564 -0.953 -0.394 1.671 0.115 1.141
H15 1.317 -0.168 0.977 -0.238 0.199 0.747
H16 0.103 -0.288 -0.060 1.541 -2.072 0.101
H17 2.625 1.918 0.971 -0.287 -2.102 -0.203
H18 -0.197 -0.544 -0.270 -0.825 -0.506 -3.326
H19 -1.051 -0.915 0.646 -1.431 -1.266 -1.814
H20 -1.635 0.578 -0.533 0.738 1.935 -2.172
H21 -0.011 0.874 2.322 -0.246 1.964 -3.785
H22 0.084 -1.343 -0.131 -0.539 3.312 -2.449

Bond to hydrogen, length, relaxed length, force on H away from its neighbour:
C1–H11 1.153 1.088 -1.914
C1–H12 1.051 1.091 1.377
C1–H13 0.996 1.086 4.140
C4–H14 1.226 1.093 -2.717
C4–H15 1.146 1.093 -1.331
C5–H16 1.086 1.089 0.260
C5–H17 1.265 1.089 -3.366
C7–H18 1.084 1.093 0.262
C7–H19 1.045 1.089 1.513
C9–H20 1.153 1.088 -1.802
C9–H21 1.195 1.089 -2.458
C9–H22 1.125 1.087 -1.331

O=C(C(=O)C1CC1)c1ccco1

Energy above the relaxed shape: 9.812 eV

atom Fx Fy Fz x y z
O1 -0.690 1.338 -0.361 -0.885 1.877 0.076
C2 -3.006 -2.756 3.321 -0.640 0.710 0.080
C3 6.643 -2.469 -3.092 0.603 0.155 -0.269
O4 -2.006 1.919 0.701 1.006 -1.049 -0.246
C5 3.812 4.706 -0.945 1.508 1.094 -0.891
C6 -0.455 11.526 3.003 2.597 0.613 -2.085
C7 -12.459 -14.272 -4.218 3.285 0.997 -0.737
C8 -2.908 18.242 -1.926 -1.428 -0.390 0.741
C9 -1.788 -11.717 2.594 -1.536 -1.542 0.881
C10 -11.283 -3.675 4.931 -2.612 -1.875 1.555
C11 7.250 -6.949 -2.438 -3.522 -0.690 1.823
O12 3.094 10.132 -2.294 -2.769 0.072 1.198
H13 0.137 -3.478 -0.227 1.295 2.297 -0.886
H14 1.304 -2.621 1.814 2.370 1.485 -2.904
H15 -1.333 -7.462 -1.734 2.346 -0.274 -2.250
H16 0.696 0.526 -0.011 3.339 0.072 -0.156
H17 8.036 11.747 2.296 3.796 1.681 -0.593
H18 5.131 -5.645 -2.331 -1.035 -2.298 0.659
H19 2.838 0.290 -0.062 -3.354 -2.766 1.629
H20 -3.010 0.617 0.980 -4.495 -0.458 1.928

Bond to hydrogen, length, relaxed length, force on H away from its neighbour:
C5–H13 1.222 1.076 -3.450
C6–H14 1.218 1.079 -3.340
C6–H15 0.936 1.079 7.731
C7–H16 1.094 1.078 -0.416
C7–H17 0.866 1.079 14.404
C9–H18 0.934 1.074 7.878
C10–H19 1.162 1.075 -2.039
C11–H20 1.006 1.075 3.157

CC(=O)NC=C(C)C

Energy above the relaxed shape: 1.071 eV

atom Fx Fy Fz x y z
C1 0.893 -1.087 -0.960 -0.896 3.107 1.125
C2 -0.014 0.384 -1.271 -1.197 1.659 0.951
O3 -2.251 -1.456 0.919 -2.291 1.276 1.219
N4 -3.049 -2.036 0.950 -0.260 0.863 0.357
C5 -0.234 1.239 1.096 -0.486 -0.510 -0.005
C6 -4.628 -2.904 1.496 0.492 -1.259 -0.543
C7 3.859 0.531 0.085 0.013 -2.772 -0.719
C8 0.607 3.139 -1.775 1.821 -0.888 -0.885
H9 -0.761 0.265 0.035 -1.725 3.714 0.859
H10 1.000 0.789 -0.401 -0.087 3.317 0.474
H11 0.410 0.712 1.516 -0.605 3.203 2.124
H12 3.351 1.495 -1.204 0.515 1.310 0.083
H13 1.607 0.429 -0.726 -1.511 -0.860 0.334
H14 -0.476 0.121 0.220 -0.972 -2.980 -0.362
H15 -0.195 -0.207 0.443 0.116 -3.015 -1.791
H16 -1.687 1.058 -1.122 0.807 -3.432 -0.141
H17 0.984 -0.642 0.690 2.564 -1.442 -0.391
H18 0.109 -1.882 -0.175 1.974 0.249 -0.728
H19 0.472 0.048 0.179 1.907 -1.052 -1.970

Bond to hydrogen, length, relaxed length, force on H away from its neighbour:
C1–H9 1.061 1.086 0.737
C1–H10 1.059 1.088 1.166
C1–H11 1.045 1.088 1.629
N4–H12 0.936 1.003 3.842
C5–H13 1.135 1.079 -1.801
C7–H14 1.068 1.089 0.489
C7–H15 1.104 1.093 -0.403
C7–H16 1.183 1.092 -2.270
C8–H17 1.050 1.092 1.359
C8–H18 1.158 1.088 -1.857
C8–H19 1.101 1.091 -0.147